Calculated isomers (gas phase, 298.15 K)

C4H8N2 (±0.7 kJ/mol)

| isomer | relative enthalpy (kJ/mol) |
| --- | --- |
| C=C(C)/C=N\N | 18.1 |
| C=C(C)/C=N/N | 0.0 |

C11H19N (±2 kJ/mol)

| isomer | relative enthalpy (kJ/mol) |
| --- | --- |
| CN(C)/C=C/[C@@H]1C[C@H]1C1CCC1 | 276.5 |
| CC(C)(C)[C@@H]1CCC[C@@H](C#N)C1 | 0.0 |

C7H14ClN (±0.8 kJ/mol)

| isomer | relative enthalpy (kJ/mol) |
| --- | --- |
| CC(C)/C=C\N(C)CCl | 15.8 |
| CC(C)/C=C/N(C)CCl | 0.0 |